## Tautomeric equilibria (computed, isolated molecules, 298.15 K, ±1.7 kJ/mol)

| tautomer A | tautomer B | ΔH (A to B) (kJ/mol) | ΔG (A to B) (kJ/mol) |
| --- | --- | --- | --- |
| NNC12CCc3c[nH]nc3C1CSC(S(N)(=O)=O)C2 | NNC12CCc3cn[nH]c3C1CSC(S(N)(=O)=O)C2 | 18.3 | 10.9 |
| NNC1C(C=O)C1C=O | NNC1C(=CO)C1C=O | 86.5 | 83.7 |
| NNC1C(C=O)C1C=O | NNC1C(=CO)C1=CO | 150.5 | 149.7 |